## Calculated proton affinities (gas phase, 298.15 K, from a machine-learned potential, ±0.6 kcal/mol)

### C=CC(SC=C[N+](=O)[O-])[N+](=O)[O-]

ion formed	atom	proton affinity (kcal/mol)
C=CC([SH+]C=C[N+](=O)[O-])[N+](=O)[O-]	S	170.9

### C=CC(SC=C[N+](=O)[O-])c1ccc([N+](=O)[O-])cc1

ion formed	atom	proton affinity (kcal/mol)
C=CC([SH+]C=C[N+](=O)[O-])c1ccc([N+](=O)[O-])cc1	S	181.5

### C=CC(SC=C[SiH3])c1cccs1

ion formed	atom	proton affinity (kcal/mol)
C=CC([SH+]C=C[SiH3])c1cccs1	S	202.9

### C=CC(SC=C[Si](C)(C)C)c1ccc(N)cc1

ion formed	atom	proton affinity (kcal/mol)
C=CC([SH+]C=C[Si](C)(C)C)c1ccc(N)cc1	S	212.1
C=CC(SC=C[Si](C)(C)C)c1ccc([NH3+])cc1	N	211.4

### C=CC(SC=Cc1ccc(C#N)cc1)C(F)F

ion formed	atom	proton affinity (kcal/mol)
C=CC(SC=Cc1ccc(C#[NH+])cc1)C(F)F	N	200.3
C=CC([SH+]C=Cc1ccc(C#N)cc1)C(F)F	S	195.8

### C=CC(SC=Cc1ccc(N)cc1)C1CO1

ion formed	atom	proton affinity (kcal/mol)
C=CC(SC=Cc1ccc([NH3+])cc1)C1CO1	N	214.9
C=CC([SH+]C=Cc1ccc(N)cc1)C1CO1	S	212.7

### C=CC(SC=Cc1ccc(N)cc1)c1ccco1

ion formed	atom	proton affinity (kcal/mol)
C=CC(SC=Cc1ccc([NH3+])cc1)c1ccco1	N	214.5
C=CC([SH+]C=Cc1ccc(N)cc1)c1ccco1	S	212.8

### C=CC(SC=Cc1ccc(OC)cc1)C(C)=O

ion formed	atom	proton affinity (kcal/mol)
C=CC([SH+]C=Cc1ccc(OC)cc1)C(C)=O	S	210.6
C=CC(SC=Cc1ccc(OC)cc1)C(C)=[OH+]	O	210.0
C=CC(SC=Cc1ccc([OH+]C)cc1)C(C)=O	O	191.0

### C=CC(SC=Cc1ccc(OC)cc1)P(C)C

ion formed	atom	proton affinity (kcal/mol)
C=CC(SC=Cc1ccc(OC)cc1)[PH+](C)C	P	232.3
C=CC([SH+]C=Cc1ccc(OC)cc1)P(C)C	S	210.9
C=CC(SC=Cc1ccc([OH+]C)cc1)P(C)C	O	191.8

### C=CC(SC=Cc1ccc([N+](=O)[O-])cc1)P(C)C

ion formed	atom	proton affinity (kcal/mol)
C=CC(SC=Cc1ccc([N+](=O)[O-])cc1)[PH+](C)C	P	224.3
C=CC([SH+]C=Cc1ccc([N+](=O)[O-])cc1)P(C)C	S	201.3

### C=CC(SC=Cc1ccco1)C(N)=O

ion formed	atom	proton affinity (kcal/mol)
C=CC(SC=Cc1ccco1)C(N)=[OH+]	O	215.7
C=CC([SH+]C=Cc1ccco1)C(N)=O	S	208.2

### C=CC(SC=Cc1cccs1)N(C)C

ion formed	atom	proton affinity (kcal/mol)
C=CC(SC=Cc1cccs1)[NH+](C)C	N	232.3